## Calculated enthalpies of isomers of C9H8O3 (gas phase, 298.15 K, machine-learned potential, ±0.5 kcal/mol)

isomer: ΔH relative to the lowest isomer listed (kcal/mol)
CC(=O)CC1=CC(=O)C=CC1=O: 0.0
OCc1ccc(-c2ccco2)o1: 14.5